A distorted molecule: calculated positions (Å) and forces (eV/Å, ±0.009); atoms in the order of the SMILES, hydrogens last

CC#CCc1cccc(OC(C)=O)c1:

Energy above the relaxed shape: 5.33 eV

atom  x (Å)  y (Å)  z (Å)  Fx (eV/Å)  Fy (eV/Å)  Fz (eV/Å)
C1    -2.43  -3.08  -3.15  2.34       -1.75      0.45
C2    -2.32  -2.33  -1.88  0.10       0.02       -0.01
C3    -2.14  -1.68  -0.87  -1.51      -2.59      -3.43
C4    -2.15  -1.11  0.39   -3.04      9.69       -4.10
C5    -1.22  0.18   0.26   2.80       -6.68      2.36
C6    -1.73  1.33   0.01   -2.06      7.02       -2.03
C7    -0.98  2.59   -0.11  0.07       -8.68      1.53
C8    0.34   2.35   0.04   4.15       6.70       -0.10
C9    0.97   1.24   0.38   -1.74      -8.11      1.95
O10   2.31   1.07   0.61   2.33       0.53       0.38
C11   2.87   0.66   1.80   -7.28      0.58       6.32
C12   4.32   0.72   1.92   -2.71      -4.60      -6.08
O13   2.04   0.48   2.90   4.69       0.62       -6.43
C14   0.17   -0.04  0.51   -0.49      5.82       -0.98
H15   -2.07  -2.46  -3.94  0.17       0.53       -0.56
H16   -3.45  -3.37  -3.42  0.32       -0.29      0.42
H17   -1.61  -4.01  -3.17  -2.52      2.11       0.22
H18   -3.10  -0.73  0.83   0.29       -0.57      -0.88
H19   -1.77  -1.64  1.02   4.40       -6.28      7.28
H20   -2.76  1.36   -0.29  -0.54      0.14       0.23
H21   -1.34  3.41   -0.47  -2.26      4.86       -1.71
H22   1.07   3.30   0.00   -1.59      -2.00      -0.09
H23   4.69   0.00   1.11   0.05       0.95       1.18
H24   4.66   0.52   2.80   1.64       -1.82      5.48
H25   4.61   1.62   1.69   1.69       5.16       -1.72
H26   0.56   -0.91  0.91   0.71       -1.37      0.33